Electron affinities of radicals (computed, gas phase, 298.15 K, machine-learned potential, ±2 kJ/mol)

radical	anion	electron affinity (kJ/mol)
CCOC1CC[C]1C#N	CCOC1CC[C-]1C#N	161
O=C([CH]O)Cc1cccs1	O=C([CH-]O)Cc1cccs1	162
CCN([CH]C=O)C=O	CCN(C=O)[CH-]C=O	195
O=C([CH]c1cccs1)CO	O=C([CH-]c1cccs1)CO	212
[O]CC1CCCC(S)O1	[O-]CC1CCCC(S)O1	214
OCC1CCCC([S])O1	OCC1CCCC([S-])O1	241
O=C(O)[CH]NC(=O)NCC(=O)O	O=C(O)[CH-]NC(=O)NCC(=O)O	243
C#Cc1cccc2cc([S])[nH]c12	C#Cc1cccc2cc([S-])[nH]c12	243
[S]c1cc(C2CC2)ccn1	[S-]c1cc(C2CC2)ccn1	247
[O]CC(=O)Cc1cccs1	O=C(C[O-])Cc1cccs1	255
C#Cc1cccc2c1[N]C(S)=C2	C#Cc1cccc2cc(S)[n-]c12	270
[C]#Cc1cccc2cc(S)[nH]c12	[C-]#Cc1cccc2cc(S)[nH]c12	320
N=C([O])CCCO	N=C([O-])CCCO	321
O=C(O)C[N]C(=O)NCC(=O)O	O=C(O)C[N-]C(=O)NCC(=O)O	339
O=[N+]([O-])NC(=S)[N]C1CO1	O=[N+]([O-])NC(=S)[N-]C1CO1	351
[O]C(=O)CNC(=O)NCC(=O)O	O=C([O-])CNC(=O)NCC(=O)O	423
[O]P(=O)(O)OP(=O)(O)OCOc1ccccc1	O=P([O-])(O)OP(=O)(O)OCOc1ccccc1	533
[O]P(=O)(OCOc1ccccc1)OP(=O)(O)O	O=P(O)(O)OP(=O)([O-])OCOc1ccccc1	544